## Computed isomers (gas phase, 298.15 K)

### C5H9NO2S (±0.19 kcal/mol)

isomer                  ΔH relative to the lowest isomer listed (kcal/mol)
C=CC/C(=N\O)[S@@](C)=O  0.0
C=CC/C(=N/O)[S@@](C)=O  0.0

### C7H9Br (±0.18 kcal/mol)

isomer              ΔH relative to the lowest isomer listed (kcal/mol)
C=C(C)C(=C)/C=C/Br  0.0
C=C(C)C(=C)/C=C\Br  0.9

### C12H20N2O4S (±0.3 kcal/mol)

isomer                                                                    ΔH relative to the lowest isomer listed (kcal/mol)
CS(=O)(=O)[C@@H]1C[C@@H]2CC[C@@H]3CC[C@@H]3[C@@H]([N+](=O)[O-])[C@@H]2N1  0.0
CS(=O)(=O)[C@@H]1C[C@H]2CC[C@@H]3CC[C@@H]3[C@@H]([N+](=O)[O-])[C@H]2N1    1.6
CS(=O)(=O)[C@@H]1C[C@H]2CC[C@@H]3CC[C@@H]3[C@H]([N+](=O)[O-])[C@H]2N1     2.5
CS(=O)(=O)[C@@H]1C[C@@H]2CC[C@@H]3CC[C@H]3[C@@H]([N+](=O)[O-])[C@@H]2N1   4.4

### C7H9NOS (±0.5 kcal/mol)

isomer          ΔH relative to the lowest isomer listed (kcal/mol)
CSc1ccnc(CO)c1  0.0
CSc1cc(CO)ccn1  1.6
COc1cc(SC)ccn1  1.9
COc1ccnc(SC)c1  5.8

### C8H15OPS (±0.2 kcal/mol)

isomer               ΔH relative to the lowest isomer listed (kcal/mol)
C=C(CO/C=C\SC)P(C)C  0.0
C=C(CO/C=C/SC)P(C)C  0.4

### C7H7N5O3S (±0.7 kcal/mol)

isomer                                ΔH relative to the lowest isomer listed (kcal/mol)
CC(=O)c1ncnc2nc(S(N)(=O)=O)[nH]c12    0.0
CC(=O)OC(=O)Cn1nnc(SCC#N)n1           34.0
NS(=O)(=O)c1cnc(Oc2ccnnc2)[nH]1       42.7
NS(=O)(=O)c1nnc2ccc(NO)cc2n1          66.9
C[C@@H](Cc1nnon1)c1cnsc1[N+](=O)[O-]  128.6

### C11H17NO3S (±0.3 kcal/mol)

isomer                                  ΔH relative to the lowest isomer listed (kcal/mol)
O=C(O)[C@@]12CCC[C@@H]3SCC[C@@]31OCNC2  0.0
O=C(O)[C@@]12CCC[C@@H]3SCC[C@]31OCNC2   2.4
O=C(O)[C@@]12CCC[C@H]3SCC[C@]31OCNC2    3.2
O=C(O)[C@@]12CCC[C@H]3SCC[C@@]31OCNC2   23.1

### C13H25F3N2O (±0.3 kcal/mol)

isomer                                  ΔH relative to the lowest isomer listed (kcal/mol)
CCCO[C@@H]1CCCC[C@]1(CN)N(C)CC(F)(F)F   0.0
CCCO[C@@H]1CCCC[C@@]1(CN)N(C)CC(F)(F)F  2.7